Fish of single atoms of O and Si, Si5O10, computed

Start (Å):
O 4.40 -0.01 -0.04
O 3.01 0.66 -0.03
Si 1.57 1.33 0.07
O 0.29 2.11 0.01
O -0.98 1.43 -0.05
O -2.10 0.39 -0.03
O -3.31 -0.67 0.09
O -4.44 -1.54 0.08
Si -4.36 0.06 -0.08
Si -4.38 1.64 0.09
O -3.26 0.68 -0.01
Si -1.02 -1.54 0.09
Si 0.18 -2.07 0.10
O 1.54 -1.36 0.05
O 3.02 -0.58 0.01

Relaxed: Si5O8 and O2 (oxygen)
Energy released: 7688 kJ/mol, ±2%

Relaxed positions (Å):
O 4.75 -2.15 1.30
O 2.14 -0.41 1.32
Si 1.04 -0.14 0.33
O 0.62 1.24 -0.33
O -1.04 3.27 -0.22
O -1.91 2.03 -0.07
O -2.33 -0.85 -0.36
O -3.69 -1.26 -0.91
Si -4.06 -0.54 0.62
Si -3.57 2.54 -0.11
O -4.17 1.07 0.20
Si -0.40 2.11 -1.32
Si -1.22 -2.05 -0.89
O 0.08 -1.30 -0.26
O 3.91 -2.99 1.04

---

Spider of single atoms of S and Zn, Zn20S19

Start (Å):
S (2.63, -0.02, -0.04); S (1.44, 1.90, -0.09); Zn (-0.58, 2.15, 0.03); Zn (-2.06, 0.95, -0.01); Zn (-2.00, -1.04, 0.03); Zn (-0.45, -2.33, -0.04); S (1.49, -1.88, -0.09); S (4.30, 1.82, 1.13); S (6.19, 2.59, 1.93); S (7.71, 3.22, 0.23); Zn (9.15, 3.79, -1.64); Zn (1.80, 4.31, 1.14); S (2.46, 6.20, 2.00); S (3.10, 7.64, 0.26); Zn (3.69, 9.13, -1.62); Zn (-1.88, 4.44, 1.14); Zn (-2.67, 6.27, 1.93); Zn (-3.10, 7.63, 0.10); S (-3.89, 9.05, -1.44); S (-4.39, 1.68, 1.18); Zn (-6.28, 2.53, 1.93); S (-7.65, 3.12, 0.31); S (-9.09, 3.74, -1.59); Zn (-4.25, -1.91, 1.20); S (-6.21, -2.73, 1.90); Zn (-7.57, -3.21, 0.20); S (-9.11, -3.91, -1.65); Zn (-1.74, -4.36, 1.09); Zn (-2.48, -6.19, 1.89); S (-3.14, -7.68, -0.01); Zn (-3.69, -8.98, -1.63); Zn (1.77, -4.28, 1.10); Zn (2.63, -6.12, 1.93); S (3.15, -7.67, 0.03); S (3.76, -9.11, -1.63); S (4.32, -1.78, 1.15); Zn (6.29, -2.50, 1.95); Zn (7.63, -3.10, 0.16); S (9.01, -3.71, -1.66)

Relaxed: Zn20S19
Energy released: 3906 kJ/mol, ±2%

Heated to 2200 K, 1.5 ps at each temperature: Zn19S19 and Zn

---

Spiral of single atoms of H, H28

Start (Å):
H -0.96 -0.09 0.03
H -0.76 -0.94 -0.06
H 0.12 -1.36 -0.05
H 1.01 -1.20 -0.07
H 1.71 -0.59 0.00
H 1.77 0.34 -0.05
H 1.66 1.28 0.01
H 0.86 2.02 0.05
H 0.06 2.38 0.08
H -0.78 2.31 -0.01
H -1.80 1.94 -0.03
H -2.38 1.08 0.00
H -2.76 0.17 0.05
H -2.89 -0.56 0.08
H -2.52 -1.64 -0.06
H -1.88 -2.34 0.01
H -1.05 -2.99 0.10
H -0.24 -3.30 0.14
H 0.91 -3.33 -0.01
H 1.68 -3.03 0.09
H 2.57 -2.41 -0.12
H 3.20 -1.69 0.03
H 3.60 -0.81 -0.02
H 3.79 0.12 0.16
H 3.57 1.15 0.02
H 3.31 2.01 0.05
H 2.86 2.95 -0.03
H 2.16 3.54 -0.01

Relaxed: 14 H2 (hydrogen)
Energy released: 1631 kJ/mol, ±2%

---

Star of single atoms of K, K20

Start (Å):
K -1.03 8.19 -0.06
K -2.06 5.05 0.17
K -2.94 1.96 -0.08
K -4.14 -1.09 -0.07
K -5.04 -4.21 0.02
K -5.94 -7.27 -0.00
K -2.97 -6.41 0.06
K -0.28 -4.71 -0.02
K 2.30 -2.60 0.06
K 4.94 -0.82 -0.02
K 7.60 1.16 -0.00
K 10.18 3.15 0.07
K 4.96 3.42 -0.03
K 1.68 3.59 -0.01
K -4.93 3.50 0.12
K -8.24 3.47 -0.04
K -7.57 1.14 -0.14
K 2.99 -6.58 0.02
K 5.63 -8.45 0.00
K 5.07 -4.25 -0.10

Relaxed: K20
Energy released: 13.5 eV, ±2%

Relaxed positions (Å):
K (2.26, 4.39, 0.53); K (-2.20, 4.83, 2.05); K (0.25, 1.35, 3.44); K (-1.16, -1.96, 0.54); K (-1.96, -2.58, 4.80); K (-4.94, -3.93, 1.50); K (-0.73, -6.10, 2.08); K (-2.32, -5.15, -2.23); K (-0.01, -1.42, -3.90); K (2.52, -0.00, -0.22); K (4.61, -1.44, -3.92); K (6.13, 2.14, -1.09); K (2.48, 2.62, -3.87); K (-1.25, 2.16, -1.31); K (-4.26, 0.70, 2.33); K (-5.38, 3.43, -1.04); K (-4.58, -1.02, -2.18); K (2.27, -4.54, -1.22); K (2.41, -2.94, 3.26); K (6.09, -2.31, 0.38)